## Bonds broken and formed (computed, gas phase, 298.15 K, bond dissociation enthalpies in kJ/mol, ±2 kJ/mol)

CC(C)(C)c1cc(C#N)on1 + chlorine, ClCl → CC(C)(Cl)c1cc(C#N)on1 + chloromethane, CCl
Broken: C-C in CC(C)(C)c1cc(C#N)on1 326.2, Cl-Cl in chlorine, ClCl 242.0
Formed: C-Cl in CC(C)(Cl)c1cc(C#N)on1 303.8, C-Cl in chloromethane, CCl 349.7
ΔH = 568.2 - 653.5 = -85.3 kJ/mol